## Computed electron affinities of radicals (isolated molecules, 298.15 K, machine-learned potential, ±2 kJ/mol)

radical: anion; electron affinity (kJ/mol)
CC(=O)[C]1CCC(Cc2ccccc2)CC1: CC(=O)[C-]1CCC(Cc2ccccc2)CC1; 151
CC(=O)N[CH]C(=O)NCS: CC(=O)N[CH-]C(=O)NCS; 172
CNC1=NC(C)=C(F)[N]1: CNc1nc(C)c(F)[n-]1; 174
[CH2]C(=O)C1CCC(Cc2ccccc2)CC1: [CH2-]C(=O)C1CCC(Cc2ccccc2)CC1; 188
[CH2]C(=O)NCC(=O)NCS: [CH2-]C(=O)NCC(=O)NCS; 212
N#C[CH]n1ccc(=O)cc1: N#C[CH-]n1ccc(=O)cc1; 221
C#Cc1ccc([NH])nc1: C#Cc1ccc([NH-])nc1; 227
COc1ccc([S])cn1: COc1ccc([S-])cn1; 229
CC(=O)NCC(=O)NC[S]: CC(=O)NCC(=O)NC[S-]; 262
[C]#CC1CCC(N(C)C)C(C(C)C)C1: [C-]#CC1CCC(N(C)C)C(C(C)C)C1; 282
[C]#Cc1ccc(N)nc1: [C-]#Cc1ccc(N)nc1; 292
CC(C)C1CC1C=CB([O])O: CC(C)C1CC1C=CB([O-])O; 303
CC(=O)NCC(=O)[N]CS: CC(=O)NCC(=O)[N-]CS; 328
CC(=O)[N]CC(=O)NCS: CC(=O)[N-]CC(=O)NCS; 330